Computed reaction energies (isolated molecules, 298.15 K, ±0.6 kcal/mol):

reaction: type; ΔH (kcal/mol); Gibbs energy of reaction (kcal/mol); log10 K
C[Si](C)(C)OC=CCC#N + O → C[Si](C)(C)OCC(O)CC#N: addition of water to the C=C bond; -9.8; 1.9; -1.4
C[Si](C)(C)OC=CCC#N + C → C#N + CCC=CO[Si](C)(C)C: exchange of groups with methane; 10.1; 9.2; -6.8
Cc1ccc(C(C)Br)cc1 + N → Cc1ccc(C(C)N)cc1 + Br: exchange of bromine for amino; 4.6; 5.2; -3.8
Cc1ccc(C(C)Br)cc1 + ClCl → Cc1ccc(C(C)Br)cc1Cl + Cl: chlorination of the aromatic ring; -30.1; -28.8; 21.1